Calculated enthalpies of isomers (gas phase, 298.15 K, ±2 kJ/mol)

**C10H9N5OS2**

| isomer | relative enthalpy (kJ/mol) |
| --- | --- |
| ONc1cc2nc[nH]c2cc1SCc1csnn1 | 21 |
| CN(C)c1c(Sc2ncon2)ncc2ncsc12 | 0 |

**C5H3FN2O**

| isomer | relative enthalpy (kJ/mol) |
| --- | --- |
| [N-]=[N+]=Cc1ccc(F)o1 | 201 |
| O=Cc1nccc(F)n1 | 0 |